Computed forces (eV/Å, ±0.009) and positions (Å), distorted molecules. Atoms in the order of the SMILES, hydrogens last

C=C[C@@H](CO)S/C=C\[C@@H]1CO1:

Energy above the relaxed shape: 0.384 eV

{"atoms": ["C", "C", "C", "C", "O", "S", "C", "C", "C", "C", "O", "H", "H", "H", "H", "H", "H", "H", "H", "H", "H", "H", "H"],
 "forces": [[0.705, 0.017, -0.625], [-0.562, 0.165, -0.361], [1.118, -0.489, 1.219], [0.152, 0.627, 1.581], [0.297, 0.947, 0.612], [0.042, -0.403, -1.154], [0.932, 0.115, 3.116], [-1.123, 0.107, -3.567], [-0.278, 0.415, 0.334], [-1.478, -0.513, 1.007], [1.097, -0.689, 0.401], [-0.221, -0.018, 0.189], [-0.222, 0.05, 0.125], [-0.126, 0.337, -0.258], [-0.606, 0.161, 0.172], [-0.326, -0.511, -0.61], [0.553, -0.002, -0.466], [-0.542, -0.854, -1.09], [0.027, 0.056, -0.547], [0.028, -0.136, 0.458], [-0.366, -0.144, 0.614], [0.719, 0.912, -0.997], [0.181, -0.15, -0.153]],
 "positions": [[-1.481, -0.774, -2.9], [-2.02, -0.263, -1.8], [-1.86, -0.793, -0.451], [-1.076, -2.102, -0.369], [-1.02, -2.618, 0.963], [-1.07, 0.491, 0.677], [0.429, 0.765, -0.255], [1.583, 1.071, 0.439], [1.794, 1.246, 1.846], [2.658, 2.332, 2.368], [3.103, 1.008, 2.29], [-0.772, -1.596, -2.895], [-1.628, -0.328, -3.875], [-2.691, 0.575, -1.853], [-2.801, -0.984, 0.031], [-1.567, -2.863, -0.928], [-0.073, -1.944, -0.718], [-0.641, -1.924, 1.566], [0.385, 0.672, -1.315], [2.414, 1.319, -0.231], [1.015, 0.857, 2.463], [3.072, 3.009, 1.69], [2.432, 2.718, 3.362]]}

COC/C=C/C[SiH3]:

Energy above the relaxed shape: 0.474 eV

{"atoms": ["C", "O", "C", "C", "C", "C", "Si", "H", "H", "H", "H", "H", "H", "H", "H", "H", "H", "H", "H"],
 "forces": [[0.309, -0.439, -0.502], [0.045, 1.316, -1.095], [-1.822, 0.423, 1.75], [-4.114, -2.59, 0.687], [4.086, 1.51, -2.655], [1.046, 0.425, -0.44], [-0.031, 0.28, -0.771], [0.23, 0.234, 0.349], [-0.22, 0.088, 0.186], [-0.172, -0.266, 0.231], [1.538, -0.761, 0.178], [-0.196, -0.554, -0.361], [0.075, -0.027, 0.202], [0.25, 1.086, 0.931], [0.102, 0.299, 0.31], [-0.509, -0.973, 0.568], [-0.363, -0.02, 0.48], [-0.057, 0.013, -0.039], [-0.194, -0.045, -0.008]],
 "positions": [[-0.853, -0.847, 2.395], [-2.076, -0.645, 1.73], [-1.931, 0.46, 0.77], [-1.101, 0.102, -0.385], [-0.105, 0.781, -0.751], [0.767, 0.458, -1.93], [2.446, -0.282, -1.341], [-1.041, -1.684, 3.061], [-0.056, -1.15, 1.692], [-0.508, 0.07, 2.893], [-3.002, 0.784, 0.509], [-1.486, 1.332, 1.314], [-1.449, -0.73, -0.997], [0.234, 1.614, -0.212], [0.302, -0.244, -2.642], [1.072, 1.392, -2.499], [3.324, -0.5, -2.554], [2.266, -1.549, -0.605], [3.175, 0.674, -0.471]]}

Nc1ccc(-c2cc(C=O)on2)cc1:

Energy above the relaxed shape: 4.585 eV

{"atoms": ["N", "C", "C", "C", "C", "C", "C", "C", "C", "O", "O", "N", "C", "C", "H", "H", "H", "H", "H", "H", "H", "H"],
 "forces": [[-0.265, 2.098, -0.804], [0.447, -2.651, 1.248], [4.827, -1.665, 3.731], [-7.511, -0.225, -0.266], [1.085, 2.393, -3.069], [1.373, -5.551, 8.956], [-5.612, 3.067, -3.43], [-5.02, 0.725, -1.191], [5.638, 4.705, -4.889], [-1.839, -5.264, 5.987], [4.956, 1.127, -1.987], [0.209, 0.999, -2.051], [1.476, -2.732, 4.794], [-3.89, 4.617, -6.69], [-0.119, -1.936, 1.643], [0.143, 0.675, -1.135], [2.121, 0.967, -1.66], [0.369, -0.339, 0.507], [0.455, -0.104, -0.514], [-0.462, -0.163, 0.067], [0.854, 0.868, -1.621], [0.765, -1.61, 2.373]],
 "positions": [[4.083, -0.906, 1.221], [2.732, -0.609, 0.959], [2.363, 0.113, -0.241], [1.19, 0.473, -0.542], [0.084, -0.16, 0.266], [-1.284, 0.126, -0.218], [-1.748, 0.799, -1.201], [-3.134, 0.69, -0.97], [-4.419, 1.253, -1.728], [-4.164, 2.155, -2.784], [-3.573, -0.044, 0.132], [-2.25, -0.43, 0.687], [0.399, -0.915, 1.322], [1.821, -1.214, 1.845], [4.241, -1.716, 1.71], [4.778, -0.909, 0.517], [3.19, 0.491, -0.697], [0.911, 1.093, -1.406], [-1.377, 1.517, -1.893], [-5.406, 1.024, -1.384], [-0.38, -1.38, 2.027], [1.934, -1.797, 2.66]]}

NC[C@@H](C=O)/C=C/C(F)F:

Energy above the relaxed shape: 1.783 eV

{"atoms": ["N", "C", "C", "C", "O", "C", "C", "C", "F", "F", "H", "H", "H", "H", "H", "H", "H", "H", "H"],
 "forces": [[1.26, -2.297, -3.592], [0.215, -5.235, 0.012], [0.064, 0.722, -7.695], [-0.578, -1.812, 0.497], [-0.156, 1.284, 0.448], [2.646, 4.034, 3.194], [0.886, -0.606, -4.412], [-4.945, -1.178, -0.541], [-0.235, 1.188, 0.742], [3.097, -0.55, 1.403], [0.68, -0.301, 1.628], [-0.853, 2.584, 1.922], [-2.197, 2.676, 1.396], [1.175, 1.881, 0.158], [-1.844, -1.152, 3.795], [0.924, -0.024, 0.259], [-0.693, -1.02, 0.477], [-0.62, -0.676, 1.786], [1.174, 0.48, -1.476]],
 "positions": [[-1.054, -0.206, -2.238], [-1.584, -0.567, -0.96], [-0.494, -0.838, 0.202], [0.379, -1.976, -0.291], [0.203, -2.75, -1.218], [0.34, 0.327, 0.256], [0.703, 0.904, 1.481], [1.661, 2.085, 1.553], [0.957, 3.047, 2.198], [2.689, 1.821, 2.255], [-1.758, 0.142, -2.941], [-0.687, -1.116, -2.783], [-2.214, 0.163, -0.689], [-2.231, -1.57, -1.006], [-0.974, -0.993, 1.054], [1.186, -2.172, 0.399], [0.742, 0.873, -0.633], [0.46, 0.442, 2.374], [1.806, 2.469, 0.59]]}

C#C[C@@H](Br)CCC#CC:

Energy above the relaxed shape: 1.176 eV

{"atoms": ["C", "C", "C", "Br", "C", "C", "C", "C", "C", "H", "H", "H", "H", "H", "H", "H", "H", "H"],
 "forces": [[3.542, -4.327, 1.176], [-0.112, 0.145, -0.034], [0.002, 0.019, -0.014], [-0.004, 0.002, -0.001], [0.024, -0.003, 0.012], [0.002, 0.022, -0.015], [-0.015, -0.027, -0.009], [0.017, 0.026, 0.01], [0.015, -0.012, -0.012], [-3.425, 4.174, -1.132], [-0.006, -0.012, 0.0], [-0.003, -0.001, 0.002], [-0.01, -0.006, -0.002], [0.0, -0.002, -0.001], [-0.007, -0.004, 0.009], [0.003, 0.0, 0.004], [-0.021, 0.001, 0.011], [-0.003, 0.004, -0.006]],
 "positions": [[2.195, -3.234, -0.263], [1.454, -2.321, -0.52], [0.54, -1.225, -0.779], [0.121, -1.187, -2.702], [-0.74, -1.329, 0.038], [-1.655, -0.115, -0.114], [-0.985, 1.131, 0.259], [-0.388, 2.135, 0.56], [0.316, 3.363, 0.92], [3.053, -4.279, 0.019], [1.026, -0.268, -0.601], [-0.437, -1.428, 1.082], [-1.27, -2.238, -0.244], [-2.003, -0.045, -1.145], [-2.536, -0.259, 0.513], [-0.271, 4.236, 0.643], [1.275, 3.423, 0.407], [0.501, 3.403, 1.992]]}

C=C[C@@H](O/C=C\C(N)=O)C(F)(F)F:

Energy above the relaxed shape: 0.428 eV

{"atoms": ["C", "C", "C", "O", "C", "C", "C", "N", "O", "C", "F", "F", "F", "H", "H", "H", "H", "H", "H", "H", "H"],
 "forces": [[1.603, -0.964, 1.938], [-1.643, 4.084, -0.262], [0.501, -2.105, 0.865], [-0.4, 0.877, -0.18], [1.376, 0.368, -0.832], [1.397, -1.539, 0.312], [-2.592, -1.894, 2.155], [-0.784, -0.666, 0.685], [2.052, 2.103, -2.07], [0.322, -0.218, -0.668], [-0.251, 0.097, -0.134], [0.092, 0.362, 0.211], [-0.255, -0.067, 0.3], [0.038, -0.144, -0.026], [-0.67, -0.302, -1.24], [0.47, -1.78, -0.484], [-0.33, 0.301, -0.149], [-0.329, 0.607, -0.226], [-1.223, 0.031, 0.527], [0.684, 0.756, -0.668], [-0.056, 0.094, -0.052]],
 "positions": [[-0.958, 1.578, -2.464], [-0.149, 0.664, -1.843], [0.515, 1.06, -0.569], [0.239, 0.029, 0.435], [-1.049, 0.075, 0.932], [-1.545, -0.877, 1.683], [-0.849, -2.132, 2.111], [0.413, -2.396, 1.721], [-1.517, -2.936, 2.857], [2.035, 1.027, -0.681], [2.657, 1.293, 0.464], [2.408, 1.92, -1.6], [2.489, -0.154, -1.121], [-1.126, 2.562, -2.037], [-1.43, 1.35, -3.365], [0.021, -0.258, -2.276], [0.257, 2.031, -0.172], [-1.613, 0.938, 0.673], [-2.52, -0.769, 2.039], [0.916, -1.756, 1.179], [0.835, -3.237, 2.077]]}